Calculated bond dissociation enthalpies (gas phase, 298.15 K, some bonds left out, ±0.5 kcal/mol)

NNc1nnc[nH]1:

| bond | radicals formed | bond dissociation enthalpy (kcal/mol) |
| --- | --- | --- |
| C-H | NNc1nn[c][nH]1 + [H] | 118.1 |
| C-N | [NH]N + [c]1nnc[nH]1 | 92.6 |
| N-H | [NH]Nc1nnc[nH]1 + [H] | 80.6 |
| N-H | N[N]c1nnc[nH]1 + [H] | 73.1 |
| N-N | [NH2] + [NH]c1nnc[nH]1 | 52.2 |

NNc1nnccc1S:

| bond | radicals formed | bond dissociation enthalpy (kcal/mol) |
| --- | --- | --- |
| C-H | NNc1nnc[c]c1S + [H] | 112.5 |
| C-H | NNc1nn[c]cc1S + [H] | 109.6 |
| C-S | NNc1[c]ccnn1 + [SH] | 87.3 |
| C-N | [NH]N + Sc1[c]nncc1 | 86.9 |
| N-H | [NH]Nc1nnccc1S + [H] | 83.0 |
| S-H | NNc1nnccc1[S] + [H] | 79.2 |
| N-H | N[N]c1nnccc1S + [H] | 72.8 |
| N-N | [NH2] + [NH]c1nnccc1S | 56.3 |

NNc1nnn(C=O)n1:

| bond | radicals formed | bond dissociation enthalpy (kcal/mol) |
| --- | --- | --- |
| C-H | NNc1nnn([C]=O)n1 + [H] | 98.2 |
| C-N | [NH]N + O=Cn1n[c]nn1 | 97.7 |
| N-H | [NH]Nc1nnn(C=O)n1 + [H] | 83.8 |
| C-N | NNC1=N[N]N=N1 + [CH]=O | 79.1 |
| N-H | N[N]c1nnn(C=O)n1 + [H] | 78.4 |
| N-N | [NH2] + [NH]c1nnn(C=O)n1 | 61.9 |

NNc1nnns1:

| bond | radicals formed | bond dissociation enthalpy (kcal/mol) |
| --- | --- | --- |
| C-N | [NH]N + [c]1nnns1 | 91.3 |
| N-H | [NH]Nc1nnns1 + [H] | 82.9 |
| N-H | N[N]c1nnns1 + [H] | 75.8 |
| N-N | [NH2] + [NH]c1nnns1 | 60.8 |

NNc1nnon1:

| bond | radicals formed | bond dissociation enthalpy (kcal/mol) |
| --- | --- | --- |
| C-N | [NH]N + [c]1nnon1 | 97.3 |
| N-H | [NH]Nc1nnon1 + [H] | 84.6 |
| N-H | N[N]c1nnon1 + [H] | 77.4 |

NNc1noc(O)n1:

| bond | radicals formed | bond dissociation enthalpy (kcal/mol) |
| --- | --- | --- |
| C-O | NNc1n[c]on1 + [OH] | 122.6 |
| C-N | [NH]N + Oc1n[c]no1 | 95.2 |
| N-H | [NH]Nc1noc(O)n1 + [H] | 84.1 |
| O-H | NNc1noc([O])n1 + [H] | 81.3 |
| N-H | N[N]c1noc(O)n1 + [H] | 78.7 |
| N-N | [NH2] + [NH]c1noc(O)n1 | 61.0 |

NNc1nonc1N:

| bond | radicals formed | bond dissociation enthalpy (kcal/mol) |
| --- | --- | --- |
| C-N | NNc1[c]non1 + [NH2] | 112.3 |
| C-N | [NH]N + Nc1[c]non1 | 92.2 |
| N-H | [NH]c1nonc1NN + [H] | 90.9 |
| N-H | [NH]Nc1nonc1N + [H] | 81.4 |
| N-H | N[N]c1nonc1N + [H] | 73.7 |
| N-N | [NH2] + [NH]c1nonc1N | 53.9 |

NNc1nscc1C(NN)c1nncc(N)n1:

| bond | radicals formed | bond dissociation enthalpy (kcal/mol) |
| --- | --- | --- |
| C-H | NNc1ns[c]c1C(NN)c1nncc(N)n1 + [H] | 116.1 |
| C-N | NNc1nscc1C(NN)c1n[c]cnn1 + [NH2] | 107.9 |
| C-H | NNc1nscc1C(NN)c1nn[c]c(N)n1 + [H] | 106.7 |
| N-H | [NH]c1cnnc(C(NN)c2csnc2NN)n1 + [H] | 102.5 |
| C-C | NN[CH]c1csnc1NN + Nc1cnn[c]n1 | 88.2 |
| C-N | [NH]N + NNC(c1[c]nsc1)c1nncc(N)n1 | 88.1 |
| C-C | NNc1[c]csn1 + NN[CH]c1nncc(N)n1 | 87.8 |
| N-H | [NH]NC(c1nncc(N)n1)c1csnc1NN + [H] | 83.8 |
| N-H | N[N]C(c1nncc(N)n1)c1csnc1NN + [H] | 81.9 |
| N-H | [NH]Nc1nscc1C(NN)c1nncc(N)n1 + [H] | 81.0 |
| N-H | N[N]c1nscc1C(NN)c1nncc(N)n1 + [H] | 77.0 |
| C-H | NN[C](c1nncc(N)n1)c1csnc1NN + [H] | 74.1 |
| C-N | NNc1nscc1[CH]c1nncc(N)n1 + [NH]N | 50.2 |